Relaxed molecules: computed positions (Å); atoms in no particular order

atom x y z
C1 0.054 -0.935 -1.764
H2 -0.297 -0.167 -2.453
H3 0.511 2.756 0.177
C4 -1.937 -0.041 2.254
H5 -1.096 0.644 2.353
H6 -0.817 -1.445 -1.374
H7 0.000 -1.930 2.045
H8 -0.019 2.465 -2.147
C9 1.807 0.689 -1.109
C10 -0.312 -1.621 1.051
H11 0.678 -1.638 -2.321
C12 0.701 -0.568 0.621
H13 2.634 0.663 -0.401
N14 0.816 -0.304 -0.702
O15 -2.540 -1.252 0.287
H16 -2.866 0.497 2.098
C17 -1.697 -0.996 1.118
H18 2.189 0.405 -2.091
Si19 1.067 2.425 -1.145
O20 1.359 0.036 1.460
H21 -0.343 -2.478 0.385
H22 -1.994 -0.609 3.183
H23 2.107 3.402 -1.525

Bonds of each atom but hydrogen, with their lengths:
C1: H2 1.090, H6 1.082, H11 1.093, N14 1.451
C4: H5 1.089, H16 1.085, C17 1.503, H22 1.090
C9: H13 1.089, N14 1.461, H18 1.091, Si19 1.887
C10: H7 1.087, C12 1.523, C17 1.521, H21 1.086
C12: C10 1.523, N14 1.354, O20 1.225
N14: C1 1.451, C9 1.461, C12 1.354
O15: C17 1.211
C17: C4 1.503, C10 1.521, O15 1.211
Si19: H3 1.472, H8 1.478, C9 1.887, H23 1.477
O20: C12 1.225

Double bonds: C12=O20, O15=C17

SMILES: CC(=O)CC(=O)N(C)C[SiH3]

Atoms in the order of the SMILES: C4, C17, O15, C10, C12, O20, N14, C1, C9, Si19

atom x y z
S1 1.792 -0.426 2.211
C2 1.855 -1.190 0.570
H3 2.396 -2.125 0.703
C4 0.471 -1.481 0.010
H5 -0.067 -2.143 0.684
H6 -3.074 1.425 0.832
H7 0.943 0.558 -1.787
H8 -0.398 2.622 -2.039
H9 1.242 0.729 1.819
N10 -1.797 2.127 -0.614
C11 0.067 0.715 -1.173
C12 -0.336 -0.241 -0.243
H13 2.421 -0.566 -0.118
C14 -2.176 1.205 0.270
C15 -1.486 0.017 0.491
Cl16 0.680 -2.404 -1.523
C17 -0.691 1.868 -1.320
H18 -1.841 -0.691 1.227

Bonds of each atom but hydrogen, with their lengths:
S1: C2 1.811, H9 1.338
C2: S1 1.811, H3 1.088, C4 1.521, H13 1.088
C4: C2 1.521, H5 1.087, C12 1.501, Cl16 1.802
N10: C14 1.332, C17 1.337
C11: H7 1.081, C12 1.393, C17 1.388
C12: C4 1.501, C11 1.393, C15 1.388
C14: H6 1.082, N10 1.332, C15 1.392
C15: C12 1.388, C14 1.392, H18 1.081
Cl16: C4 1.802
C17: H8 1.082, N10 1.337, C11 1.388

Aromatic bonds: N10:C14, N10:C17, C11:C12, C11:C17, C12:C15, C14:C15

SMILES: SC[C@H](Cl)c1ccncc1

Atoms in the order of the SMILES: S1, C2, C4, Cl16, C12, C11, C17, N10, C14, C15